Deprotonation enthalpies, computed (isolated molecules, 298.15 K, ±0.5 kcal/mol)

C#CC1=CC1C1CO1

ion formed	atom	deprotonation enthalpy (kcal/mol)
[C-]#CC1=CC1C1CO1	C	363.2

C#CC1=CC1CC(=O)O

ion formed	atom	deprotonation enthalpy (kcal/mol)
C#CC1=CC1CC(=O)[O-]	O	343.3
[C-]#CC1=CC1CC(=O)O	C	354.7
C#CC1=CC1[CH-]C(=O)O	C	361.0

C#CC1C=C1Oc1ccccc1

ion formed	atom	deprotonation enthalpy (kcal/mol)
[C-]#CC1C=C1Oc1ccccc1	C	372.8

C#CC1C=C1S(C)(=O)=O

ion formed	atom	deprotonation enthalpy (kcal/mol)
C#CC1C=C1S([CH2-])(=O)=O	C	355.8
[C-]#CC1C=C1S(C)(=O)=O	C	364.2

C#CC1C=C1S(C)=O

ion formed	atom	deprotonation enthalpy (kcal/mol)
C#CC1C=C1S([CH2-])=O	C	367.9
[C-]#CC1C=C1S(C)=O	C	368.1

C#CCC1=CC1CC#N

ion formed	atom	deprotonation enthalpy (kcal/mol)
[C-]#CCC1=CC1CC#N	C	367.8
C#CCC1=CC1[CH-]C#N	C	368.2